Conformers, computed (gas phase, atoms numbered as in the SMILES, hydrogens last, from a machine-learned potential, ±0.4 kJ/mol)

CC(=O)Nc1ccc2nc(C#N)[nH]c2c1:

conformer: shape, relative energy (kJ/mol)
1: C1-C2-N4-C5 -178°; C2-N4-C5-C6 180°, 0.00
2: C1-C2-N4-C5 176°; C2-N4-C5-C6 3°, 9.33
3: C1-C2-N4-C5 1°; C2-N4-C5-C6 179°, 21.93
4: C1-C2-N4-C5 -1°; C2-N4-C5-C6 1°, 25.09

CCO[C@@H]1CCO[C@@H](/N=N/c2cccc(Cl)c2)C1:

1: C1-C2-O3-C4 -172°; C2-O3-C4-C5 -74°; O7-C8-N9-N10 5°; N9-N10-C11-C12 178°; O3 on C4 axial; N9 on C8 equatorial, 0.00
2: C1-C2-O3-C4 -179°; C2-O3-C4-C5 -78°; O7-C8-N9-N10 14°; N9-N10-C11-C12 -179°, 15.54
3: C1-C2-O3-C4 169°; C2-O3-C4-C5 -172°; O7-C8-N9-N10 16°; N9-N10-C11-C12 8°, 16.89
4: C1-C2-O3-C4 173°; C2-O3-C4-C5 -165°; O7-C8-N9-N10 -126°; N9-N10-C11-C12 -4°, 17.15
5: C1-C2-O3-C4 178°; C2-O3-C4-C5 65°; O7-C8-N9-N10 -148°; N9-N10-C11-C12 -1°; O3 on C4 axial; N9 on C8 equatorial, 19.38

CCO[C@@H]1CCO[C@H](/N=N/c2cccc(Cl)c2)C1:

1: C1-C2-O3-C4 -176°; C2-O3-C4-C5 -74°; O7-C8-N9-N10 143°; N9-N10-C11-C12 175°; O3 on C4 equatorial; N9 on C8 equatorial, 0.00
2: C1-C2-O3-C4 82°; C2-O3-C4-C5 -160°; O7-C8-N9-N10 148°; N9-N10-C11-C12 177°; O3 on C4 equatorial; N9 on C8 equatorial, 4.70
3: C1-C2-O3-C4 87°; C2-O3-C4-C5 -156°; O7-C8-N9-N10 146°; N9-N10-C11-C12 -2°; O3 on C4 equatorial; N9 on C8 equatorial, 4.94
4: C1-C2-O3-C4 172°; C2-O3-C4-C5 -168°; O7-C8-N9-N10 -1°; N9-N10-C11-C12 -167°; O3 on C4 equatorial; N9 on C8 equatorial, 6.24
5: C1-C2-O3-C4 -175°; C2-O3-C4-C5 -69°; O7-C8-N9-N10 140°; N9-N10-C11-C12 -180°, 13.05

O=C1O[C@@H](C(F)(F)F)C[C@@H]1Br:

1: O3-C4-C5-F6 -61°, 0.00
2: O3-C4-C5-F6 -178°, 2.87

CC(C)(C(=O)O)c1nnno1:

1: C1-C2-C4-O5 97°; C2-C4-O6-H18 178°; C1-C2-C7-N8 -7°, 0.00
2: C1-C2-C4-O5 135°; C2-C4-O6-H18 -177°; C1-C2-C7-N8 124°, 2.75
3: C1-C2-C4-O5 95°; C2-C4-O6-H18 178°; C1-C2-C7-N8 -162°, 3.03
4: C1-C2-C4-O5 60°; C2-C4-O6-H18 0°; C1-C2-C7-N8 119°; hydrogen bond O6-H···N8 1.79 Å, 7.85

CO[C@@H]1CC[C@@H]2NC[C@H](F)[C@@H]2[C@H](Oc2cccc3ocnc23)CC1:

1: C1-O2-C3-C4 -170°; C11-C12-O13-C14 144°; C12-O13-C14-C15 -176°, 0.00
2: C1-O2-C3-C4 -79°; C11-C12-O13-C14 74°; C12-O13-C14-C15 -171°, 0.08
3: C1-O2-C3-C4 -159°; C11-C12-O13-C14 158°; C12-O13-C14-C15 168°, 2.96
4: C1-O2-C3-C4 -66°; C11-C12-O13-C14 163°; C12-O13-C14-C15 165°, 4.39
5: C1-O2-C3-C4 -73°; C11-C12-O13-C14 77°; C12-O13-C14-C15 -177°, 6.55